Enthalpies of homolysis of COc1ccc2c(C3CC3)c[nH]c2c1, computed (isolated molecules, 298.15 K, ±0.6 kcal/mol)

bond: radicals formed | enthalpy of homolysis (kcal/mol)
C-O: methyl radical, [CH3] + [O]c1ccc2c(C3CC3)c[nH]c2c1 | 59.7
C-O: methoxy radical, C[O] + [c]1ccc2c(C3CC3)c[nH]c2c1 | 101.2
C-C: COc1ccc2[c]c[nH]c2c1 + [CH]1CC1 | 119.3
C-H: [CH2]Oc1ccc2c(C3CC3)c[nH]c2c1 + hydrogen atom, [H] | 97.1
C-H: COc1[c]cc2c(C3CC3)c[nH]c2c1 + hydrogen atom, [H] | 113.2
C-H: COc1c[c]c2c(C3CC3)c[nH]c2c1 + hydrogen atom, [H] | 112.5
C-H: COc1ccc2c([C]3CC3)c[nH]c2c1 + hydrogen atom, [H] | 97.1
C-H: COc1ccc2c(C3[CH]C3)c[nH]c2c1 + hydrogen atom, [H] | 108.5
C-H: COc1ccc2c(C3CC3)[c][nH]c2c1 + hydrogen atom, [H] | 119.3
N-H: COc1ccc2c(c1)[N]C=C2C1CC1 + hydrogen atom, [H] | 86.2
C-H: COc1[c]c2[nH]cc(C3CC3)c2cc1 + hydrogen atom, [H] | 113.6